Proton affinities, calculated (isolated molecules, 298.15 K, from a machine-learned potential, ±2 kJ/mol)

C#CC1CCCC(C=O)N1

ion formed,atom,proton affinity (kJ/mol)
C#CC1CCCC(C=O)[NH2+]1,N,932

COC(=O)c1nc(SC)c[nH]1

ion formed,atom,proton affinity (kJ/mol)
COC(=O)c1[nH]cc(SC)[nH+]1,N,944
COC(=[OH+])c1nc(SC)c[nH]1,O,872
COC(=O)c1nc([SH+]C)c[nH]1,S,850
C[OH+]C(=O)c1nc(SC)c[nH]1,O,795

COC(=O)OCC(F)(F)F

ion formed,atom,proton affinity (kJ/mol)
COC(=[OH+])OCC(F)(F)F,O,797
C[OH+]C(=O)OCC(F)(F)F,O,705
COC(=O)[OH+]CC(F)(F)F,O,702

CC(=O)Oc1cccc(C=CCS)c1

ion formed,atom,proton affinity (kJ/mol)
CC(=O)Oc1cccc(C=CC[SH2+])c1,S,857
CC(=[OH+])Oc1cccc(C=CCS)c1,O,841
CC(=O)[OH+]c1cccc(C=CCS)c1,O,763